# Electron affinities of radicals, calculated (isolated molecules, 298.15 K, ±0.5 kcal/mol)

| radical | anion | electron affinity (kcal/mol) |
| --- | --- | --- |
| C=C(C)c1ccc([CH]C#N)s1 | C=C(C)c1ccc([CH-]C#N)s1 | 48.3 |
| Cc1cccc(C(=O)[N]C[N+](=O)[O-])c1 | Cc1cccc(C(=O)[N-]C[N+](=O)[O-])c1 | 85.5 |
| C=NOC(=O)[CH]OC | C=NOC(=O)[CH-]OC | 36.0 |